Tautomers, computed (isolated molecules, 298.15 K, ±1.9 kJ/mol):

tautomer A: tautomer B, ΔH (A to B) (kJ/mol), ΔG (A to B) (kJ/mol)
C=CC(Br)OC(=O)C=CO: C=CC(Br)OC(=O)CC=O, 15.5, 9.3
C=CC(Br)OC(O)=CC=O: C=CC(Br)OC(=O)CC=O, -19.3, -25.5
C=CC(Br)OC(O)=CN(C)C: C=CC(Br)OC(=O)CN(C)C, -82.3, -82.9
C=CC(Br)OC(=C)O: C=CC(Br)OC(C)=O, -107.1, -108.9